Isomers of C15H17NO4S, computed (isolated molecules, 298.15 K, machine-learned potential, ±0.9 kcal/mol):

isomer	ΔH relative to the lowest isomer listed (kcal/mol)
CC(C)(CS(N)(=O)=O)c1cccc2cc(C(=O)O)ccc12	0.0
C#Cc1nccc(S(=O)(=O)COCC)c1OC1(C=C)CC1	135.0